# Conformers, computed (isolated molecules, atoms numbered as in the SMILES, hydrogens last, ±0.4 kJ/mol)

## COCSC(/C=N/O)=C(\Br)c1[nH]nc(S(N)(=O)=O)c1Cl

{"conformer": "1", "shape": "C1-O2-C3-S4 68°; O2-C3-S4-C5 58°; C3-S4-C5-C6 51°; S4-C5-C6-N7 16°; C6-N7-O8-H27 -178°", "energy_above_the_lowest_kj_per_mol": 0.0}
{"conformer": "2", "shape": "C1-O2-C3-S4 -68°; O2-C3-S4-C5 -65°; C3-S4-C5-C6 -46°; S4-C5-C6-N7 134°; C6-N7-O8-H27 -178°", "energy_above_the_lowest_kj_per_mol": 3.9}
{"conformer": "3", "shape": "C1-O2-C3-S4 67°; O2-C3-S4-C5 62°; C3-S4-C5-C6 -110°; S4-C5-C6-N7 9°; C6-N7-O8-H27 180°", "energy_above_the_lowest_kj_per_mol": 5.8}
{"conformer": "4", "shape": "C1-O2-C3-S4 68°; O2-C3-S4-C5 65°; C3-S4-C5-C6 49°; S4-C5-C6-N7 -132°; C6-N7-O8-H27 -179°", "energy_above_the_lowest_kj_per_mol": 10.2}
{"conformer": "5", "shape": "C1-O2-C3-S4 -74°; O2-C3-S4-C5 -68°; C3-S4-C5-C6 101°; S4-C5-C6-N7 124°; C6-N7-O8-H27 176°; hydrogen bond N12-H···N7 2.13 Å", "energy_above_the_lowest_kj_per_mol": 10.5}

## COCSC(/C=N\O)=C(/Br)c1[nH]nc(S(N)(=O)=O)c1Cl

{"conformer": "1", "shape": "C1-O2-C3-S4 -76°; O2-C3-S4-C5 -86°; C3-S4-C5-C6 -78°; S4-C5-C6-N7 111°; C6-N7-O8-H27 178°; hydrogen bond N12-H···O2 1.95 Å", "energy_above_the_lowest_kj_per_mol": 0.0}
{"conformer": "2", "shape": "C1-O2-C3-S4 -76°; O2-C3-S4-C5 -85°; C3-S4-C5-C6 -78°; S4-C5-C6-N7 111°; C6-N7-O8-H27 178°; hydrogen bond N12-H···O2 1.93 Å", "energy_above_the_lowest_kj_per_mol": 1.2}
{"conformer": "3", "shape": "C1-O2-C3-S4 180°; O2-C3-S4-C5 71°; C3-S4-C5-C6 75°; S4-C5-C6-N7 60°; C6-N7-O8-H27 -180°; hydrogen bond N12-H···O2 1.87 Å", "energy_above_the_lowest_kj_per_mol": 13.9}
{"conformer": "4", "shape": "C1-O2-C3-S4 -73°; O2-C3-S4-C5 -71°; C3-S4-C5-C6 -86°; S4-C5-C6-N7 110°; C6-N7-O8-H27 179°", "energy_above_the_lowest_kj_per_mol": 14.7}
{"conformer": "5", "shape": "C1-O2-C3-S4 71°; O2-C3-S4-C5 78°; C3-S4-C5-C6 90°; S4-C5-C6-N7 111°; C6-N7-O8-H27 -180°", "energy_above_the_lowest_kj_per_mol": 19.4}

## COCS[C@@H]1CC[C@@](S)(NS(=O)(=O)c2ncno2)CNC1

{"conformer": "1", "shape": "C1-O2-C3-S4 179°; O2-C3-S4-C5 64°; C3-S4-C5-C6 43°; C7-C8-S9-H32 54°; C7-C8-N10-S11 -74°", "energy_above_the_lowest_kj_per_mol": 0.0}
{"conformer": "2", "shape": "C1-O2-C3-S4 178°; O2-C3-S4-C5 67°; C3-S4-C5-C6 -89°; C7-C8-S9-H32 59°; C7-C8-N10-S11 -115°", "energy_above_the_lowest_kj_per_mol": 1.7}
{"conformer": "3", "shape": "C1-O2-C3-S4 68°; O2-C3-S4-C5 72°; C3-S4-C5-C6 -146°; C7-C8-S9-H32 -180°; C7-C8-N10-S11 169°", "energy_above_the_lowest_kj_per_mol": 4.6}
{"conformer": "4", "shape": "C1-O2-C3-S4 177°; O2-C3-S4-C5 80°; C3-S4-C5-C6 -70°; C7-C8-S9-H32 -74°; C7-C8-N10-S11 -180°", "energy_above_the_lowest_kj_per_mol": 4.7}
{"conformer": "5", "shape": "C1-O2-C3-S4 -70°; O2-C3-S4-C5 -69°; C3-S4-C5-C6 -160°; C7-C8-S9-H32 -36°; C7-C8-N10-S11 -180°; hydrogen bond N20-H···N15 2.21 Å", "energy_above_the_lowest_kj_per_mol": 8.8}

## COCS[C@@H]1CC[C@](S)(NS(=O)(=O)c2ncno2)CNC1

{"conformer": "1", "shape": "C1-O2-C3-S4 72°; O2-C3-S4-C5 79°; C3-S4-C5-C6 77°; C7-C8-S9-H32 -50°; C7-C8-N10-S11 84°", "energy_above_the_lowest_kj_per_mol": 0.0}
{"conformer": "2", "shape": "C1-O2-C3-S4 -72°; O2-C3-S4-C5 -60°; C3-S4-C5-C6 87°; C7-C8-S9-H32 167°; C7-C8-N10-S11 159°; hydrogen bond N20-H···O2 2.15 Å", "energy_above_the_lowest_kj_per_mol": 4.5}
{"conformer": "3", "shape": "C1-O2-C3-S4 74°; O2-C3-S4-C5 -127°; C3-S4-C5-C6 -157°; C7-C8-S9-H32 174°; C7-C8-N10-S11 -99°", "energy_above_the_lowest_kj_per_mol": 7.6}
{"conformer": "4", "shape": "C1-O2-C3-S4 70°; O2-C3-S4-C5 62°; C3-S4-C5-C6 -161°; C7-C8-S9-H32 -177°; C7-C8-N10-S11 -170°", "energy_above_the_lowest_kj_per_mol": 15.3}
{"conformer": "5", "shape": "C1-O2-C3-S4 180°; O2-C3-S4-C5 59°; C3-S4-C5-C6 -172°; C7-C8-S9-H32 -44°; C7-C8-N10-S11 170°", "energy_above_the_lowest_kj_per_mol": 24.1}